Reaction energies (calculated, gas phase, 298.15 K, from a machine-learned potential, ±0.03 eV)

reaction: type, ΔH (eV), Gibbs energy of reaction (eV)
- COCC(=O)NCN + chlorine (ClCl) = COC(Cl)C(=O)NCN + hydrogen chloride (Cl): chlorination of a saturated carbon, -1.309, -1.273
- COCC(=O)NCN + methane (C) = CCOC + NCNC=O: exchange of groups with methane, 0.381, 0.300
- CC(CC#N)[N+](=O)[O-] + chlorine (ClCl) = N#CCC(CCl)[N+](=O)[O-] + hydrogen chloride (Cl): chlorination of a saturated carbon, -1.103, -1.069
- CC(CC#N)[N+](=O)[O-] + water (O) = CC(CC(N)=O)[N+](=O)[O-]: addition of water to the C≡N bond, -0.868, -0.370